Enthalpies of homolysis of CC(=O)CCC(CC(C)(C)C)OC(C)=O (calculated, isolated molecules, 298.15 K, machine-learned potential, ±3 kJ/mol):

bond	radicals formed	enthalpy of homolysis (kJ/mol)
C-C	[CH3] + CC(=O)OC(CC[C]=O)CC(C)(C)C	360
C-C	C[C]=O + [CH2]CC(CC(C)(C)C)OC(C)=O	357
C-C	[CH2]C(C)=O + [CH2]C(CC(C)(C)C)OC(C)=O	365
C-C	[CH2]CC(C)=O + CC(=O)O[CH]CC(C)(C)C	374
C-C	CC(=O)CC[CH]OC(C)=O + [CH2]C(C)(C)C	377
C-C	[CH2]C(CCC(C)=O)OC(C)=O + C[C](C)C	363
C-C	C[C](C)CC(CCC(C)=O)OC(C)=O + [CH3]	358
C-O	CC(=O)CC[CH]CC(C)(C)C + CC([O])=O	379
C-O	CC(=O)CCC([O])CC(C)(C)C + C[C]=O	424
C-C	CC(=O)CCC(CC(C)(C)C)O[C]=O + [CH3]	392
C-H	[CH2]C(=O)CCC(CC(C)(C)C)OC(C)=O + [H]	405
C-H	CC(=O)[CH]CC(CC(C)(C)C)OC(C)=O + [H]	390
C-H	CC(=O)C[CH]C(CC(C)(C)C)OC(C)=O + [H]	417
C-H	CC(=O)CC[C](CC(C)(C)C)OC(C)=O + [H]	411
C-H	CC(=O)CCC([CH]C(C)(C)C)OC(C)=O + [H]	415
C-H	[CH2]C(C)(C)CC(CCC(C)=O)OC(C)=O + [H]	429
C-H	[CH2]C(=O)OC(CCC(C)=O)CC(C)(C)C + [H]	412